Heats of reaction, calculated (gas phase, 298.15 K, from a machine-learned potential, ±3 kJ/mol):

reaction: type, reaction enthalpy (kJ/mol)
Sc1c[nH]c2ccccc12 + nitric acid (O[N+](=O)[O-]) = O=[N+]([O-])c1[nH]c2ccccc2c1S + water (O): nitration of the aromatic ring with nitric acid, -126.1
Sc1c[nH]c2ccccc12 + chlorine (ClCl) = Sc1c(Cl)[nH]c2ccccc12 + hydrogen chloride (Cl): chlorination of the aromatic ring, -110.1
COc1cc[nH]c1F + nitric acid (O[N+](=O)[O-]) = COc1c([N+](=O)[O-])c[nH]c1F + water (O): nitration of the aromatic ring with nitric acid, -117.4
COc1cc[nH]c1F + chlorine (ClCl) = Fc1[nH]ccc1OCCl + hydrogen chloride (Cl): chlorination of a saturated carbon, -128.7
C#Cc1nc(C(N)=O)cs1 + nitric acid (O[N+](=O)[O-]) = C#Cc1nc(C(N)=O)c([N+](=O)[O-])s1 + water (O): nitration of the aromatic ring with nitric acid, -60.0
C#Cc1nc(C(N)=O)cs1 + methane (C) = acetylene (C#C) + Cc1nc(C(N)=O)cs1: exchange of groups with methane, 15.0